Tautomers (calculated, isolated molecules, 298.15 K, ±0.7 kcal/mol)

tautomer A: tautomer B, ΔH (A to B) (kcal/mol), ΔG (A to B) (kcal/mol), B at equilibrium (%)
O=S(=O)(Nc1ccnnc1)c1nnns1: O=S(=O)(N=c1cc[nH]nc1)c1nnns1, -2.1, -2.0, 97
O=S(=O)(Nc1cnccn1)c1cccc(Sc2cnnc(Br)c2)c1: O=S(=O)(N=c1cncc[nH]1)c1cccc(Sc2cnnc(Br)c2)c1, 6.3, 6.4, <1
O=S(=O)(Nc1cnco1)c1cnc[nH]1: O=S(=O)(Nc1cnco1)c1c[nH]cn1, -1.2, -1.2, 88